## Bonds broken and formed, calculated (isolated molecules, 298.15 K, bond dissociation enthalpies in kJ/mol, ±2 kJ/mol)

CC(C)c1ncc(F)s1 + C → CF + CC(C)c1nccs1; broken F-C in CC(C)c1ncc(F)s1 514.7, C-H in C 438.0; formed F-C in CF 461.5, C-H in CC(C)c1nccs1 495.7; ΔH 952.7 - 957.2 = -4.5 kJ/mol